# Reaction energies, calculated (isolated molecules, 298.15 K, ±0.5 to 1.2 kcal/mol)

reaction: ΔH (kcal/mol)
- CC(C)(C)CCCC1CC1 + methane, C ⇌ CCC(C)(C)C + ethylcyclopropane, CCC1CC1: 2.9
- NNc1occ2nc(C=Cc3ccccc3C=O)nc([N+](=O)[O-])c12 + bromine, BrBr ⇌ NNc1occ2nc(C(Br)C(Br)c3ccccc3C=O)nc([N+](=O)[O-])c12: -21.3
- COC(=O)C1CCN(CO)C1 + chlorine, ClCl ⇌ COC(=O)C1CN(CO)CC1Cl + hydrogen chloride, Cl: -29.3
- CCC=CC(=O)CCC + methane, C ⇌ C=CC(=O)CCC + propane, CCC: 5.9
- O=C1OC(Cl)CC1Br ⇌ O=C1OC=CC1Br + hydrogen chloride, Cl: 14.9
- O=P(O)(O)OC(Br)CO + chlorine, ClCl ⇌ O=P(O)(O)OC(Cl)(Br)CO + hydrogen chloride, Cl: -24.2
- NC(O)C(=O)OCC1CC1 + hydrogen, [H][H] ⇌ CC(C)COC(=O)C(N)O: -38.2
- CC(=O)CC#CCNC(C)=O + methane, C ⇌ acetaldehyde, CC=O + CCC#CCNC(C)=O: 8.1